Computed tautomers (isolated molecules, 298.15 K, ±1.4 kJ/mol):

| tautomer A | tautomer B | ΔH (A to B) (kJ/mol) | ΔG (A to B) (kJ/mol) | B at equilibrium (%) |
| --- | --- | --- | --- | --- |
| Nc1cscc1O | N=C1CSC=C1O | 26 | 29 | <1 |
| Nc1cscc1O | NC1=CSCC1=O | -9 | -8 | 96 |
| Nc1cscc1O | N=C1CSCC1=O | 25 | 26 | <1 |